# Geometry and vibrations, calculated (isolated molecules, Å, at the energy minimum)

## Cc1ccc(C[C@@H](Br)c2cccs2)cc1, C13H13BrS

Harmonic vibrations (cm^-1): 21, 24, 33, 55, 59, 92, 141, 163, 176, 268, 293, 315, 384, 413, 421, 480, 522, 530, 582, 586, 650, 655, 704, 713, 724, 761, 780, 825, 844, 853, 860, 869, 915, 937, 964, 985, 1008, 1041, 1046, 1062, 1065, 1100, 1129, 1165, 1180, 1204, 1224, 1231, 1246, 1270, 1324, 1331, 1343, 1357, 1404, 1418, 1444, 1479, 1490, 1497, 1502, 1555, 1577, 1623, 1665, 3038, 3056, 3103, 3105, 3118, 3127, 3160, 3168, 3179, 3186, 3210, 3226, 3254
Zero-point energy: 139.4 kcal/mol
Entropy at 298.15 K (vibrations below 60 cm^-1 counted as 60): 520.5 J/(mol K)
Rotational constants (GHz): 0.627, 0.258, 0.203

28
C13H13BrS
S -1.324 -1.017 -2.948
C -1.040 0.108 0.806
C 1.985 2.857 2.215
H 0.673 2.872 -0.168
H -1.062 1.318 -0.964
H 2.555 3.281 1.390
H 1.377 -2.376 -1.004
C 0.532 0.817 2.505
C 0.951 1.887 1.716
Br -2.745 -3.444 -0.738
H 2.216 -1.517 -3.355
H 2.681 2.372 2.898
C -0.621 1.176 0.014
H 0.977 0.670 3.482
H -2.672 -1.242 1.138
C -0.449 -0.060 2.057
H -0.763 -0.881 2.690
C 0.179 -0.939 -3.766
H -0.713 -2.565 0.367
C -0.603 -1.755 -1.570
C 1.193 -1.462 -3.018
C -1.376 -2.079 -0.344
C -2.063 -0.880 0.311
H 0.229 -0.528 -4.760
C 0.360 2.051 0.464
H 1.515 3.682 2.751
C 0.740 -1.932 -1.754
H -2.732 -0.414 -0.413

## ClCC[C@@H](Br)c1cccs1, C7H8BrClS

Harmonic vibrations (cm^-1): 28, 43, 88, 100, 155, 181, 266, 270, 390, 440, 518, 577, 592, 650, 695, 714, 730, 762, 842, 858, 875, 919, 966, 1021, 1063, 1097, 1104, 1160, 1183, 1225, 1240, 1278, 1323, 1355, 1375, 1410, 1476, 1481, 1490, 1577, 3045, 3094, 3111, 3130, 3158, 3211, 3227, 3255
Zero-point energy: 84.0 kcal/mol
Entropy at 298.15 K (vibrations below 60 cm^-1 counted as 60): 438.5 J/(mol K)
Rotational constants (GHz): 0.642, 0.619, 0.372

18
C7H8BrClS
C 1.538 1.616 0.172
C 0.173 1.908 -0.420
H -0.821 -1.236 1.907
H 1.826 0.578 0.031
Br -2.631 1.541 -0.642
C -0.907 0.993 0.138
H 2.292 2.265 -0.262
H -0.242 -3.614 0.917
C -0.112 -2.674 -1.020
C -0.662 -0.452 -0.090
C -0.630 -1.433 0.862
H 0.237 1.774 -1.502
H 0.132 -3.488 -1.680
C -0.314 -2.712 0.330
S -0.306 -1.093 -1.649
H -1.034 1.162 1.203
H -0.100 2.945 -0.231
Cl 1.563 1.919 1.936

## Clc1ccc(CCBr)cc1, C8H8BrCl

Harmonic vibrations (cm^-1): 34, 51, 72, 159, 183, 255, 342, 374, 413, 415, 514, 636, 643, 688, 746, 761, 823, 843, 856, 964, 979, 983, 1036, 1061, 1109, 1120, 1142, 1196, 1226, 1244, 1294, 1314, 1342, 1351, 1438, 1486, 1501, 1531, 1621, 1647, 3060, 3099, 3109, 3167, 3176, 3177, 3212, 3213
Zero-point energy: 86.6 kcal/mol
Entropy at 298.15 K (vibrations below 60 cm^-1 counted as 60): 423.5 J/(mol K)
Rotational constants (GHz): 4.046, 0.217, 0.211

18
C8H8BrCl
H -2.142 0.019 0.341
C -1.222 0.537 0.103
H -2.019 2.477 0.596
Br 0.186 -4.259 0.752
Cl 0.100 4.299 0.113
C 1.129 1.884 -0.515
C -1.164 1.918 0.249
C 0.255 -2.316 0.850
H -1.192 -2.012 -0.699
H 1.915 -0.042 -1.013
H 0.473 -2.036 -1.262
C -0.121 -0.187 -0.352
H 1.280 -2.063 1.100
C -0.180 -1.687 -0.462
H 2.036 2.418 -0.755
C 1.051 0.504 -0.655
C 0.016 2.579 -0.062
H -0.400 -2.034 1.670